Acidities (calculated, gas phase, 298.15 K, ±0.02 eV):

OC=Cc1ccccc1

ion formed: atom; deprotonation enthalpy (eV)
- [O-]C=Cc1ccccc1: O; 14.818

OB(O)c1cocc1F

- [O-]B(O)c1cocc1F: O; 15.295

COC(=O)CC=C=O

- COC(=O)[CH-]C=C=O: C; 15.609